Electron affinities of radicals, calculated (gas phase, 298.15 K, from a machine-learned potential, ±0.02 eV):

radical: anion, electron affinity (eV)
[CH2]C(=O)NCOC(=O)NCN: [CH2-]C(=O)NCOC(=O)NCN, 2.014
CN(C)COC(=O)[N]CCc1ccccc1: CN(C)COC(=O)[N-]CCc1ccccc1, 2.888
CC(=O)[N]COC(=O)NCN: CC(=O)[N-]COC(=O)NCN, 3.077
CC(=O)NCOC(=O)[N]CN: CC(=O)NCOC(=O)[N-]CN, 3.229
O=S(=O)([N]C(F)F)c1ccco1: O=S(=O)([N-]C(F)F)c1ccco1, 4.286
N#COCC1=N[N]N=N1: N#COCc1nn[n-]n1, 4.841